One bond to hydrogen stretched or pressed, computed positions (Å) and forces (eV/Å, ±0.009). Atoms in the order of the SMILES, hydrogens last

| molecule | bond | relaxed length (Å) | length (Å) | force on H, away from its neighbour (eV/Å) | energy above the relaxed shape (eV) |
| --- | --- | --- | --- | --- | --- |
| CP(C)[SiH2]OCc1ccc(C#N)cc1 | C6–H23 | 1.090 | 1.199 | -2.591 | 0.157 |

CP(C)[SiH2]OCc1ccc(C#N)cc1:

28
positions, forces
C -3.340 -1.747 -0.793 -0.016 0.002 -0.003
P -1.806 -0.708 -0.773 0.017 -0.004 0.013
C -1.655 -0.389 1.042 -0.014 0.004 -0.013
Si -0.381 -2.422 -0.969 -0.044 -0.015 -0.002
O 1.192 -1.974 -0.793 0.115 0.102 -0.048
C 1.730 -0.824 -1.431 2.230 -0.543 -0.395
C 1.623 0.378 -0.532 0.074 -0.046 -0.024
C 0.969 1.533 -0.951 -0.001 0.007 -0.011
C 0.844 2.624 -0.099 0.013 -0.025 0.011
C 1.378 2.555 1.187 0.004 0.013 0.002
C 1.246 3.673 2.076 -0.006 0.016 0.001
N 1.139 4.576 2.794 0.002 -0.009 -0.003
C 2.038 1.400 1.616 -0.007 -0.026 -0.016
C 2.157 0.321 0.757 -0.005 0.008 0.023
H -3.496 -2.154 -1.792 0.003 0.003 0.006
H -4.192 -1.110 -0.556 0.013 -0.011 -0.006
H -3.308 -2.567 -0.074 0.002 0.004 -0.002
H -2.455 0.287 1.344 -0.002 0.001 0.001
H -1.721 -1.301 1.636 0.002 -0.002 0.002
H -0.705 0.103 1.246 0.010 0.001 0.006
H -0.608 -3.002 -2.314 0.000 0.001 0.002
H -0.610 -3.454 0.063 0.010 0.012 -0.008
H 2.880 -1.064 -1.669 -2.486 0.540 0.494
H 1.226 -0.623 -2.381 0.083 -0.031 -0.022
H 0.534 1.575 -1.940 -0.002 -0.004 -0.010
H 0.329 3.517 -0.419 -0.005 0.007 -0.007
H 2.448 1.359 2.615 0.004 0.003 0.011
H 2.650 -0.583 1.086 0.011 -0.005 -0.001